**Computed bond strengths (isolated molecules, 298.15 K, ±0.6 kcal/mol)**

CC(=O)Nc1cccc(C2CC2)n1

bond: radicals formed; bond dissociation enthalpy (kcal/mol)
C-C: methyl radical, [CH3] + O=[C]Nc1cccc(C2CC2)n1; 86.8
C-N: acetyl radical, C[C]=O + [NH]c1cccc(C2CC2)n1; 85.3
C-N: CC([NH])=O + [c]1cccc(C2CC2)n1; 110.8
C-C: CC(=O)Nc1ccc[c]n1 + [CH]1CC1; 109.8
C-H: [CH2]C(=O)Nc1cccc(C2CC2)n1 + hydrogen atom, [H]; 97.9
N-H: CC(=O)[N]c1cccc(C2CC2)n1 + hydrogen atom, [H]; 102.1
C-H: CC(=O)Nc1[c]ccc(C2CC2)n1 + hydrogen atom, [H]; 113.1
C-H: CC(=O)Nc1c[c]cc(C2CC2)n1 + hydrogen atom, [H]; 112.2
C-H: CC(=O)Nc1cc[c]c(C2CC2)n1 + hydrogen atom, [H]; 112.6
C-H: CC(=O)Nc1cccc([C]2CC2)n1 + hydrogen atom, [H]; 99.6
C-H: CC(=O)Nc1cccc(C2[CH]C2)n1 + hydrogen atom, [H]; 108.4

CC(=O)Nc1cccc(C=O)n1

C-C: methyl radical, [CH3] + O=[C]Nc1cccc(C=O)n1; 89.1
C-N: acetyl radical, C[C]=O + [NH]c1cccc(C=O)n1; 87.9
C-N: CC([NH])=O + O=Cc1ccc[c]n1; 111.4
C-C: CC(=O)Nc1ccc[c]n1 + formyl radical, [CH]=O; 94.4
C-H: [CH2]C(=O)Nc1cccc(C=O)n1 + hydrogen atom, [H]; 98.0
N-H: CC(=O)[N]c1cccc(C=O)n1 + hydrogen atom, [H]; 103.1
C-H: CC(=O)Nc1[c]ccc(C=O)n1 + hydrogen atom, [H]; 114.3
C-H: CC(=O)Nc1c[c]cc(C=O)n1 + hydrogen atom, [H]; 112.6
C-H: CC(=O)Nc1cc[c]c(C=O)n1 + hydrogen atom, [H]; 116.1
C-H: CC(=O)Nc1cccc([C]=O)n1 + hydrogen atom, [H]; 93.1

CC(=O)Nc1cccc(CO)n1

C-C: methyl radical, [CH3] + O=[C]Nc1cccc(CO)n1; 88.9
C-N: acetyl radical, C[C]=O + [NH]c1cccc(CO)n1; 86.4
C-N: CC([NH])=O + OCc1ccc[c]n1; 111.4
C-C: CC(=O)Nc1ccc[c]n1 + [CH2]O; 97.8
C-O: [CH2]c1cccc(NC(C)=O)n1 + hydroxyl radical, [OH]; 84.0
C-H: [CH2]C(=O)Nc1cccc(CO)n1 + hydrogen atom, [H]; 97.9
N-H: CC(=O)[N]c1cccc(CO)n1 + hydrogen atom, [H]; 103.2
C-H: CC(=O)Nc1[c]ccc(CO)n1 + hydrogen atom, [H]; 114.9
C-H: CC(=O)Nc1c[c]cc(CO)n1 + hydrogen atom, [H]; 112.5
C-H: CC(=O)Nc1cc[c]c(CO)n1 + hydrogen atom, [H]; 114.4
C-H: CC(=O)Nc1cccc([CH]O)n1 + hydrogen atom, [H]; 79.9
O-H: CC(=O)Nc1cccc(C[O])n1 + hydrogen atom, [H]; 106.0

CC(=O)Nc1cccc(Cc2ccccc2)n1

C-C: methyl radical, [CH3] + O=[C]Nc1cccc(Cc2ccccc2)n1; 88.4
C-N: acetyl radical, C[C]=O + [NH]c1cccc(Cc2ccccc2)n1; 86.6
C-N: CC([NH])=O + [c]1cccc(Cc2ccccc2)n1; 110.7
C-C: CC(=O)Nc1ccc[c]n1 + benzyl radical, [CH2]c1ccccc1; 87.8
C-C: [CH2]c1cccc(NC(C)=O)n1 + phenyl radical, [c]1ccccc1; 91.6
C-H: [CH2]C(=O)Nc1cccc(Cc2ccccc2)n1 + hydrogen atom, [H]; 97.8
N-H: CC(=O)[N]c1cccc(Cc2ccccc2)n1 + hydrogen atom, [H]; 103.5
C-H: CC(=O)Nc1[c]ccc(Cc2ccccc2)n1 + hydrogen atom, [H]; 114.5
C-H: CC(=O)Nc1c[c]cc(Cc2ccccc2)n1 + hydrogen atom, [H]; 111.8
C-H: CC(=O)Nc1cc[c]c(Cc2ccccc2)n1 + hydrogen atom, [H]; 114.0
C-H: CC(=O)Nc1cccc([CH]c2ccccc2)n1 + hydrogen atom, [H]; 81.9
C-H: CC(=O)Nc1cccc(Cc2[c]cccc2)n1 + hydrogen atom, [H]; 112.6
C-H: CC(=O)Nc1cccc(Cc2c[c]ccc2)n1 + hydrogen atom, [H]; 112.3
C-H: CC(=O)Nc1cccc(Cc2cc[c]cc2)n1 + hydrogen atom, [H]; 112.9